Electron affinities of radicals, computed (isolated molecules, 298.15 K, ±0.5 kcal/mol)

{"radical": "Cc1ccc(C=CC(=O)[CH]N)cc1", "anion": "Cc1ccc(C=CC(=O)[CH-]N)cc1", "electron_affinity_kcal_per_mol": 33.8}
{"radical": "Cc1ccc(C=CC(=O)C[NH])cc1", "anion": "Cc1ccc(C=CC(=O)C[NH-])cc1", "electron_affinity_kcal_per_mol": 37.2}
{"radical": "CC#C[C]1CCCC1=O", "anion": "CC#C[C-]1CCCC1=O", "electron_affinity_kcal_per_mol": 40.9}
{"radical": "CC#CC1CC[CH]C1=O", "anion": "CC#CC1CC[CH-]C1=O", "electron_affinity_kcal_per_mol": 41.8}
{"radical": "CN(C)c1ccc2ccc([NH])cc2n1", "anion": "CN(C)c1ccc2ccc([NH-])cc2n1", "electron_affinity_kcal_per_mol": 45.1}
{"radical": "CCCNC(=O)NC[S]", "anion": "CCCNC(=O)NC[S-]", "electron_affinity_kcal_per_mol": 58.0}
{"radical": "OB(O)C=CC[S]", "anion": "OB(O)C=CC[S-]", "electron_affinity_kcal_per_mol": 62.6}
{"radical": "CCCNC(=O)[N]CS", "anion": "CCCNC(=O)[N-]CS", "electron_affinity_kcal_per_mol": 62.9}
{"radical": "CCC[N]C(=O)NCS", "anion": "CCC[N-]C(=O)NCS", "electron_affinity_kcal_per_mol": 63.0}
{"radical": "[O]B(O)C=CCS", "anion": "[O-]B(O)C=CCS", "electron_affinity_kcal_per_mol": 76.7}